## Geometry, computed (isolated molecules, Å, at the energy minimum)

### C=C[C@H](S/C=C/S(C)(=O)=O)[S@](C)=O, C7H12O3S3

25
C=C[C@H](S/C=C/S(C)(=O)=O)[S@](C)=O
O 0.549 -3.428 -0.908
C 0.591 -0.578 -1.163
C -1.713 -3.100 -2.123
H 2.431 4.098 2.059
H 1.148 0.712 1.224
H -0.428 0.502 3.036
H 0.770 3.658 0.331
H -2.073 -2.570 -1.246
O 0.507 -3.567 -3.394
H -0.538 2.298 3.088
H 0.194 -0.803 -3.261
C 1.179 2.847 0.923
H -2.018 1.301 3.131
H -1.938 -4.163 -2.060
S 0.930 1.129 -1.134
H -2.123 -2.680 -3.038
C 0.308 -1.246 -2.282
C 2.086 3.093 1.866
H 0.656 -1.111 -0.224
O -1.590 0.033 0.570
S 0.048 -2.973 -2.173
C 0.665 1.481 0.618
C -1.005 1.378 2.745
H 2.511 2.295 2.461
S -1.149 1.394 0.954

Rotational constants (GHz): 1.112, 0.270, 0.240

### C=C[C@H](S/C=C\S(C)(=O)=O)[S@](C)=O, C7H12O3S3

25
C=C[C@H](S/C=C\S(C)(=O)=O)[S@](C)=O
C 0.093 -0.841 -1.172
H -1.358 -2.781 -3.659
O -2.454 0.285 2.551
C -1.251 2.565 2.767
H 0.077 -3.193 -2.568
H -1.578 -0.608 -2.582
H -1.149 2.587 1.685
C 0.281 -0.304 1.483
C -0.685 -2.486 -2.868
H -0.396 3.025 3.255
H 0.933 0.184 3.432
H 0.826 -1.601 -0.895
H 1.493 -0.552 -3.697
S -0.947 -0.415 0.250
C 0.120 0.179 2.721
H 2.783 0.594 -3.236
O -1.364 0.853 4.719
H 2.639 -0.958 -2.372
C 2.092 -0.163 -2.876
O 1.906 1.011 -0.537
H 1.256 -0.670 1.191
S 1.032 0.658 -1.682
S -1.374 0.882 3.287
C -0.800 -1.298 -2.276
H -2.175 3.048 3.078

Rotational constants (GHz): 1.177, 0.285, 0.251

### C=C[C@H](S/C=C\S(C)(=O)=O)[S@@](C)=O, C7H12O3S3

25
C=C[C@H](S/C=C\S(C)(=O)=O)[S@@](C)=O
O 1.612 1.507 -0.847
S 2.360 0.308 -0.399
H -3.114 2.028 -2.174
S -3.281 0.886 -0.119
H -3.889 0.423 -2.306
H 1.632 0.326 1.837
C -3.068 0.986 -1.869
C -0.744 1.203 0.822
O -4.472 1.603 0.224
C 1.999 -0.982 -1.591
H 3.437 -1.093 2.749
C 1.961 -1.740 1.389
S -0.351 -0.493 0.755
C -1.914 1.771 0.507
H 2.493 -1.905 -1.297
H 3.352 -2.914 2.443
H 1.508 -2.588 0.889
H -2.065 2.835 0.614
O -3.125 -0.493 0.254
H -2.111 0.540 -2.129
H 0.920 -1.107 -1.665
C 1.425 -0.391 1.041
H 0.059 1.840 1.167
H 2.405 -0.624 -2.533
C 2.972 -1.925 2.237

Rotational constants (GHz): 1.131, 0.294, 0.267